## Computed effects of one substituent (gas phase, 298.15 K, ±2 kJ/mol)

### Bond dissociation enthalpy

substituent,molecule,product,bond dissociation enthalpy (kJ/mol)
dihydroxyboryl,OB(O)c1cccnc1,OB(O)c1[c]nccc1 + [H],438
acetamido,CC(=O)Nc1cccnc1,CC(=O)Nc1[c]nccc1 + [H],443
acetyl,CC(=O)c1cccnc1,CC(=O)c1[c]nccc1 + [H],444
vinyl,C=Cc1cccnc1,C=Cc1[c]nccc1 + [H],445
2-thienyl,c1cncc(-c2cccs2)c1,[c]1ncccc1-c1cccs1 + [H],445
4-fluorophenyl,Fc1ccc(-c2cccnc2)cc1,Fc1ccc(-c2[c]nccc2)cc1 + [H],446
propargyl,C#CCc1cccnc1,C#CCc1[c]nccc1 + [H],446
4-methylphenyl,Cc1ccc(-c2cccnc2)cc1,Cc1ccc(-c2[c]nccc2)cc1 + [H],446
4-nitrophenyl,O=[N+]([O-])c1ccc(-c2cccnc2)cc1,O=[N+]([O-])c1ccc(-c2[c]nccc2)cc1 + [H],446
cyanomethyl,N#CCc1cccnc1,N#CCc1[c]nccc1 + [H],446
4-pyridyl,c1cncc(-c2ccncc2)c1,[c]1ncccc1-c1ccncc1 + [H],446
ethyl,CCc1cccnc1,CCc1[c]nccc1 + [H],447
oxiranyl,c1cncc(C2CO2)c1,[c]1ncccc1C1CO1 + [H],447
mercapto,Sc1cccnc1,Sc1[c]nccc1 + [H],448
allyl,C=CCc1cccnc1,C=CCc1[c]nccc1 + [H],448
acetoxy,CC(=O)Oc1cccnc1,CC(=O)Oc1[c]nccc1 + [H],451
trifluoromethyl,FC(F)(F)c1cccnc1,FC(F)(F)c1[c]nccc1 + [H],452
fluoro,Fc1cccnc1,Fc1[c]nccc1 + [H],452
cyano,N#Cc1cccnc1,N#Cc1[c]nccc1 + [H],455
nitro,O=[N+]([O-])c1cccnc1,O=[N+]([O-])c1[c]nccc1 + [H],457

### Deprotonation enthalpy

substituent,molecule,product,deprotonation enthalpy (kJ/mol)
nitro,CCCC(=O)N(C)C[N+](=O)[O-],CCCC(=O)N(C)[CH-][N+](=O)[O-],1443
formyl,CCCC(=O)N(C)CC=O,CCCC(=O)N(C)[CH-]C=O,1455
acetyl,CCCC(=O)N(C)CC(C)=O,CCCC(=O)N(C)[CH-]C(C)=O,1484
methoxycarbonyl,CCCC(=O)N(C)CC(=O)OC,CCCC(=O)N(C)[CH-]C(=O)OC,1493
cyano,CCCC(=O)N(C)CC#N,CCCC(=O)N(C)[CH-]C#N,1494
methylsulfonyl,CCCC(=O)N(C)CS(C)(=O)=O,CCCC(=O)N(C)[CH-]S(C)(=O)=O,1494
carboxy,CCCC(=O)N(C)CC(=O)O,CCCC(=O)N(C)[CH-]C(=O)O,1509
carbamoyl,CCCC(=O)N(C)CC(N)=O,CCCC(=O)N(C)[CH-]C(N)=O,1516